## Reaction energies (calculated, gas phase, 298.15 K, ±0.7 kcal/mol)

reaction	reaction enthalpy (kcal/mol)	ΔG (kcal/mol)
CC(=O)OB(O)n1nnc(N)n1 + chlorine, ClCl = Nc1nnn(B(O)OC(=O)CCl)n1 + hydrogen chloride, Cl	-20.7	-19.9
CC(=O)OB(O)n1nnc(N)n1 + methane, C = ethane, CC + Nc1nnn(B(O)OC=O)n1	12.7	11.6